Calculated geometry and vibrations of C1CC(CO[C@]23CCN[C@H]2SCN3)C1, C10H18N2OS (gas phase, Å, at the energy minimum)

Frequencies (harmonic, cm-1): 22, 45, 78, 86, 119, 156, 205, 212, 241, 266, 349, 376, 390, 420, 479, 511, 540, 616, 629, 673, 709, 773, 784, 810, 830, 838, 850, 904, 905, 919, 939, 966, 968, 975, 987, 1019, 1028, 1043, 1081, 1091, 1113, 1135, 1140, 1154, 1176, 1195, 1206, 1213, 1237, 1238, 1256, 1257, 1260, 1273, 1280, 1284, 1300, 1304, 1316, 1329, 1363, 1376, 1427, 1432, 1481, 1483, 1490, 1494, 1505, 1516, 1525, 1526, 2978, 2997, 3021, 3049, 3050, 3053, 3068, 3070, 3072, 3088, 3105, 3115, 3122, 3130, 3134, 3154, 3524, 3546
Zero-point energy: 738.0 kJ/mol
Entropy at 298.15 K (vibrations below 60 cm^-1 counted as 60): 481.2 J/(mol K)
Rotational constants (GHz): 1.167, 0.343, 0.305

32
C10H18N2OS
C 1.610 -1.189 -3.670
C 2.330 -1.472 -2.332
C 1.487 -0.345 -1.695
C 0.986 -0.557 -0.295
O 0.153 0.549 0.033
C -0.580 0.403 1.218
C -1.728 -0.621 1.152
C -2.985 0.211 1.438
N -2.450 1.309 2.243
C -1.286 1.752 1.487
S -0.135 2.786 2.404
C 1.032 1.359 2.621
N 0.305 0.147 2.341
C 0.492 -0.489 -2.866
H 2.168 -0.474 -4.272
H 1.338 -2.039 -4.290
H 3.414 -1.380 -2.301
H 2.044 -2.444 -1.929
H 2.011 0.610 -1.756
H 1.812 -0.632 0.416
H 0.415 -1.491 -0.239
H -1.761 -1.093 0.173
H -1.590 -1.397 1.903
H -3.423 0.558 0.494
H -3.745 -0.338 1.990
H -3.114 2.056 2.392
H -1.536 2.235 0.537
H 1.844 1.485 1.910
H 1.421 1.355 3.634
H -0.277 -0.083 3.138
H 0.051 0.416 -3.276
H -0.305 -1.188 -2.605